Computed isomers (gas phase, 298.15 K):

C7H10O (±0.18 kcal/mol)

isomer	enthalpy above the lowest of these (kcal/mol)
C#C/C=C/CCCO	1.9
C#C/C=C\CCCO	0.0

C8H11BN4O6S (±0.3 kcal/mol)

isomer	enthalpy above the lowest of these (kcal/mol)
N#C[C@H](N(CB(O)O)[C@H]1N[C@@H]1O)S(=O)(=O)c1ncco1	4.4
N#C[C@H](N(CB(O)O)[C@H]1N[C@H]1O)S(=O)(=O)c1ncco1	3.5
N#C[C@H](N(CB(O)O)[C@@H]1N[C@H]1O)S(=O)(=O)c1ncco1	3.4
N#C[C@H](N(CB(O)O)[C@@H]1N[C@@H]1O)S(=O)(=O)c1ncco1	0.0

C6H12BNO3S (±0.5 kcal/mol)

isomer	enthalpy above the lowest of these (kcal/mol)
OB(O)[C@H]1CNC[C@H]2COS[C@H]21	41.7
CC(=O)[C@H]1CN[C@@](C)(B(O)O)S1	18.8
CC(=O)N[C@H]1CC[C@H](B(O)O)S1	2.9
NC(=O)[C@H]1CC[C@@H](B(O)O)CS1	0.0

C4H5BrO2 (±0.17 kcal/mol)

isomer	enthalpy above the lowest of these (kcal/mol)
CC(=O)O/C=C/Br	1.2
CC(=O)O/C=C\Br	0.0

C13H16OS (±0.7 kcal/mol)

isomer	enthalpy above the lowest of these (kcal/mol)
C=C[C@H](OC/C=C/c1cccs1)C1CC1	29.7
C=C[C@H](S/C=C\c1ccco1)C1CCC1	26.2
C=C[C@H](OC/C=C\SC)c1ccccc1	9.4
C=C[C@H](S)OC/C=C/Cc1ccccc1	6.4
C=C[C@H](OC/C=C\S)c1ccc(C)cc1	5.2
C=C[C@H](S/C=C/CCO)c1ccccc1	0.0

C8H9N (±0.19 kcal/mol)

isomer	enthalpy above the lowest of these (kcal/mol)
C=CC/C=C\C(=C)C#N	3.6
C=CC/C=C/C(=C)C#N	0.0